Calculated electron affinities of radicals (isolated molecules, 298.15 K, ±2 kJ/mol)

radical: anion | electron affinity (kJ/mol)
[CH2]S(=O)(=O)c1cccc(C(=O)NCC)c1: [CH2-]S(=O)(=O)c1cccc(C(=O)NCC)c1 | 232
NC(=O)[N]c1ccc(C(F)(F)F)cc1: NC(=O)[N-]c1ccc(C(F)(F)F)cc1 | 291
CC[N]C(=O)c1cccc(S(C)(=O)=O)c1: CC[N-]C(=O)c1cccc(S(C)(=O)=O)c1 | 315
[NH]C(=O)Nc1ccc(C(F)(F)F)cc1: [NH-]C(=O)Nc1ccc(C(F)(F)F)cc1 | 320